# Bond lengths and angles, calculated (gas phase, atoms numbered as in the SMILES, hydrogens last)

## O/N=C/n1cc(NOCc2cncnn2)nn1

| bond | length (Å) |
| --- | --- |
| O1-N2 | 1.394 |
| N2=C3 | 1.270 |
| C3-N4 | 1.393 |
| N4:C5 | 1.362 |
| C5:C6 | 1.367 |
| C6-N7 | 1.400 |
| N7-O8 | 1.422 |
| O8-C9 | 1.426 |
| C9-C10 | 1.499 |
| C10:C11 | 1.399 |
| C11:N12 | 1.322 |
| N12:C13 | 1.338 |
| C13:N14 | 1.328 |
| N14:N15 | 1.331 |
| C6:N16 | 1.359 |
| N16:N17 | 1.300 |
| N17:N4 | 1.344 |
| N15:C10 | 1.330 |

| angle | value (degrees) |
| --- | --- |
| O1-N2-C3 | 109.9 |
| N2-C3-N4 | 118.8 |
| C3-N4-C5 | 129.9 |
| C3-N4-N17 | 118.6 |
| C5-N4-N17 | 111.5 |
| N4-C5-C6 | 102.8 |
| C5-C6-N7 | 130.1 |
| C5-C6-N16 | 109.9 |
| N7-C6-N16 | 119.9 |
| C6-N7-O8 | 109.0 |
| N7-O8-C9 | 108.3 |
| O8-C9-C10 | 112.1 |
| C9-C10-C11 | 122.7 |
| C9-C10-N15 | 116.4 |

## C=C(NC(=O)[C@@H]1CC[C@@H]2Cc3n[nH]cc3[C@]2(CC)N1)c1nn[nH]n1

| bond | length (Å) |
| --- | --- |
| C1=C2 | 1.339 |
| C2-N3 | 1.398 |
| N3-C4 | 1.363 |
| C4=O5 | 1.216 |
| C4-C6 | 1.523 |
| C6-C7 | 1.528 |
| C7-C8 | 1.522 |
| C8-C9 | 1.524 |
| C9-C10 | 1.549 |
| C10-C11 | 1.494 |
| C11:N12 | 1.322 |
| N12:N13 | 1.354 |
| N13:C14 | 1.361 |
| C14:C15 | 1.374 |
| C15-C16 | 1.503 |
| C16-C17 | 1.532 |
| C17-C18 | 1.522 |
| C16-N19 | 1.476 |
| C2-C20 | 1.465 |
| C20:N21 | 1.357 |
| N21:N22 | 1.305 |
| N22:N23 | 1.318 |
| N23:N24 | 1.322 |
| N19-C6 | 1.459 |
| N24:C20 | 1.328 |
| C16-C9 | 1.559 |
| C15:C11 | 1.403 |

| angle | value (degrees) |
| --- | --- |
| C1-C2-N3 | 126.9 |
| C1-C2-C20 | 121.0 |
| N3-C2-C20 | 112.1 |
| C2-N3-C4 | 127.1 |
| N3-C4-O5 | 125.0 |
| N3-C4-C6 | 113.3 |
| O5-C4-C6 | 121.7 |
| C4-C6-C7 | 108.3 |
| C4-C6-N19 | 110.6 |
| C7-C6-N19 | 108.5 |
| C6-C7-C8 | 110.6 |
| C7-C8-C9 | 112.4 |
| C8-C9-C10 | 116.0 |
| C8-C9-C16 | 113.2 |